## Geometry (calculated, isolated molecules, Å, at the energy minimum)

19
C6H6F3N3O
F 0.74 -1.86 -3.17
C 1.91 -0.65 0.77
F 0.60 0.20 -2.55
F 2.40 -0.91 -2.18
O 0.55 -1.46 -1.07
H -2.91 0.69 1.35
H -3.46 0.80 -0.33
H -2.36 2.02 0.33
C 1.07 -1.01 -2.23
H 1.12 1.44 3.10
N -1.51 0.16 -0.12
H 2.74 -1.27 0.45
C -2.62 0.97 0.34
N 2.07 0.10 1.87
C -0.33 0.14 0.51
H -1.62 -0.42 -0.93
N -0.17 0.89 1.61
C 1.02 0.82 2.21
C 0.75 -0.65 0.05

Structure: CNc1ncncc1OC(F)(F)F